Geometry (calculated, isolated molecules, Å, at the energy minimum)

35
C9H15N9S2
N 3.3570 -0.4665 -0.7117
N 0.6946 1.3841 -2.2620
H 4.5736 -2.1831 1.2103
N -2.7370 -1.0476 1.7988
C -0.9709 -0.7519 -1.4290
C 2.6013 0.4329 -1.3449
N 5.1607 1.1113 -1.0238
S 1.8533 2.5640 -2.5425
H 4.6989 -2.5921 -0.3551
C -3.7564 1.1800 1.8166
H -1.2618 -0.3317 -2.3929
H -1.2497 1.0890 -0.3699
C -1.6067 0.0619 -0.3079
N -4.2574 0.9568 3.1653
C -3.1403 -0.0021 -0.3434
H -2.8905 -1.9989 1.4867
H -3.5546 0.8777 -0.8358
S -1.1450 -0.5717 1.3528
C 4.6149 -0.0584 -0.5679
H 6.4672 -0.6284 -0.0159
H -4.6491 -0.6190 1.1123
C 1.1969 0.3348 -1.6601
N 0.4753 -0.7845 -1.3745
H -4.2688 1.8215 3.6880
H -3.6303 0.3224 3.6437
H -3.4435 -0.8782 -0.9218
C 3.1098 1.6481 -1.7939
H -4.4633 1.8115 1.2766
H 0.8924 -1.3797 -0.6759
H -1.3291 -1.7804 -1.3805
H -2.7771 1.6727 1.7811
N 5.4942 -0.8435 0.1085
N 4.4007 1.9757 -1.6417
N 5.2055 -2.1770 0.4197
C -3.6646 -0.1496 1.0905
SMILES: NC[C@H]1C[C@H](CNc2nsc3nnc(NN)nc23)SN1

35
C9H15N9S2
N 0.1848 -0.4098 -1.8891
H 1.7036 3.0993 0.1924
C 0.6769 -0.3505 1.8289
N -0.8811 -1.3198 3.3561
H 0.3927 -0.7320 -0.9458
N 0.1789 -3.6983 1.0270
C -0.1899 -0.2582 2.9110
H 1.7821 -3.7768 -0.1087
C -0.9067 0.5694 -1.8348
H 3.0676 2.4817 -0.7364
H 2.2959 0.2307 -0.0150
N 0.8074 1.9176 2.2732
H -4.0054 0.5353 -0.6495
H 0.4649 -3.1927 -0.8689
C 1.1432 2.0145 -1.6008
H -2.9413 1.7215 -0.3571
N 0.8437 -1.4832 1.1401
H 1.2869 2.8218 -2.3184
N -0.7197 -2.4443 2.7132
S -0.2660 1.3825 3.4432
H -1.2221 0.7630 -2.8606
C -2.0745 0.0016 -1.0491
C 2.0596 2.2525 -0.3933
C -0.3430 1.8629 -1.2195
S 1.5473 0.4461 -2.4749
H -0.4874 -4.3900 1.3180
H -1.7120 -0.3035 -0.0553
C 1.2351 0.9401 1.5126
N -3.1634 0.9712 -0.9982
H -2.4337 -0.8942 -1.5542
H -0.4300 1.8048 -0.1318
C 0.1181 -2.4869 1.6270
N 2.1160 1.0939 0.4808
N 0.7836 -3.9019 -0.2158
H -0.9123 2.7319 -1.5462
SMILES: NC[C@H]1C[C@@H](CNc2nsc3nnc(NN)nc23)SN1